Conformers of CC(C)(C)c1ccc(CC(=O)c2cnc[nH]2)cc1, computed (isolated molecules, atoms numbered as in the SMILES, hydrogens last, ±0.4 kJ/mol)

| conformer | shape | relative energy (kJ/mol) |
| --- | --- | --- |
| 1 | C1-C2-C5-C6 58°; C7-C8-C9-C10 -62°; C8-C9-C10-O11 94°; C9-C10-C12-C13 -3° | 0.0 |
| 2 | C1-C2-C5-C6 -1°; C7-C8-C9-C10 121°; C8-C9-C10-O11 104°; C9-C10-C12-C13 -1° | 0.1 |
| 3 | C1-C2-C5-C6 120°; C7-C8-C9-C10 -59°; C8-C9-C10-O11 99°; C9-C10-C12-C13 -2° | 0.3 |
| 4 | C1-C2-C5-C6 -120°; C7-C8-C9-C10 -55°; C8-C9-C10-O11 108°; C9-C10-C12-C13 1° | 0.5 |
| 5 | C1-C2-C5-C6 0°; C7-C8-C9-C10 109°; C8-C9-C10-O11 15°; C9-C10-C12-C13 2° | 4.8 |